Computed proton affinities of C=C(C)C=CCc1ccc(C#N)cc1 (isolated molecules, 298.15 K, machine-learned potential, ±0.6 kcal/mol):

| ion formed | atom | proton affinity (kcal/mol) |
| --- | --- | --- |
| C=C(C)C=CCc1ccc(C#[NH+])cc1 | N | 197.7 |